# Conformers of O=CCN(C=O)Cc1ccc([N+](=O)[O-])cc1 (computed, gas phase, atoms numbered as in the SMILES, hydrogens last, from a machine-learned potential, ±0.4 kJ/mol)

conformer,shape,relative energy (kJ/mol)
1,O1-C2-C3-N4 -1°; C2-C3-N4-C5 -98°; C3-N4-C5-O6 -5°; C3-N4-C7-C8 66°; N4-C7-C8-C9 -136°,0.00
2,O1-C2-C3-N4 -1°; C2-C3-N4-C5 116°; C3-N4-C5-O6 173°; C3-N4-C7-C8 -74°; N4-C7-C8-C9 -66°,2.92
3,O1-C2-C3-N4 -2°; C2-C3-N4-C5 116°; C3-N4-C5-O6 174°; C3-N4-C7-C8 -67°; N4-C7-C8-C9 -57°,2.97
4,O1-C2-C3-N4 -144°; C2-C3-N4-C5 -104°; C3-N4-C5-O6 174°; C3-N4-C7-C8 -79°; N4-C7-C8-C9 109°,4.33
5,O1-C2-C3-N4 6°; C2-C3-N4-C5 74°; C3-N4-C5-O6 1°; C3-N4-C7-C8 61°; N4-C7-C8-C9 -127°,5.23